# Reaction energies, computed (isolated molecules, 298.15 K, ±1.8 kJ/mol)

reaction,heat of reaction (kJ/mol),Gibbs energy of reaction (kJ/mol)
OC(Cl)C1CC1 ⇌ ClC=C1CC1 + water (O),99,51